Proton affinities of C=CCC(=O)C=CCC(=O)OC (computed, gas phase, 298.15 K, ±2 kJ/mol):

| ion formed | atom | proton affinity (kJ/mol) |
| --- | --- | --- |
| C=CCC(=O)C=CCC(=[OH+])OC | O | 911 |
| C=CCC(=[OH+])C=CCC(=O)OC | O | 911 |